A distorted molecule, computed positions (Å), relaxed positions (Å), forces (kcal/mol/Å, ±0.2) and work on the way back, half of force times distance (kcal/mol). Atoms in the order of the SMILES, hydrogens last

C#C/C(C)=C/CC(=O)O:

{"atoms": ["C", "C", "C", "C", "C", "C", "C", "O", "O", "H", "H", "H", "H", "H", "H", "H", "H"],
 "positions": [[2.81, -2.301, 0.212], [2.071, -1.356, 0.178], [1.16, -0.27, 0.115], [1.724, 1.044, 0.638], [-0.045, -0.437, -0.269], [-1.173, 0.696, -0.383], [-2.501, 0.09, -0.53], [-2.865, -1.134, -0.564], [-3.405, 1.052, -0.316], [3.497, -3.077, 0.181], [0.973, 1.807, 0.623], [2.554, 1.31, 0.121], [2.083, 0.943, 1.709], [-0.396, -1.396, -0.656], [-1.035, 1.232, -1.289], [-1.081, 1.329, 0.472], [-4.281, 0.599, -0.407]],
 "relaxed_positions": [[2.849, -2.296, 0.19], [2.048, -1.391, 0.165], [1.147, -0.278, 0.159], [1.713, 1.015, 0.675], [-0.103, -0.446, -0.299], [-1.142, 0.629, -0.368], [-2.541, 0.076, -0.433], [-2.847, -1.074, -0.592], [-3.453, 1.063, -0.304], [3.539, -3.102, 0.202], [0.985, 1.821, 0.649], [2.572, 1.311, 0.071], [2.066, 0.891, 1.698], [-0.405, -1.422, -0.654], [-1.016, 1.248, -1.261], [-1.094, 1.315, 0.478], [-4.318, 0.641, -0.375]],
 "forces": [[-1.5, 7.9, -0.8], [-6.0, -3.1, -5.4], [84.5, 35.0, 46.2], [-41.8, -36.5, 63.0], [-126.3, 8.3, -50.6], [67.6, -69.2, -4.4], [-55.7, -95.2, 49.7], [39.8, 100.2, -13.8], [-35.8, -10.9, -18.1], [15.0, -19.2, 1.5], [-4.6, 12.5, -2.9], [54.7, 22.2, -41.9], [-13.2, -2.4, -25.4], [4.6, 4.4, 6.5], [10.9, 20.2, -15.8], [-11.8, 13.1, 7.8], [19.5, 12.8, 4.5]],
 "work": [[0.0], [0.2], [0.3], [1.9], [4.4], [3.3], [4.2], [3.6], [0.7], [0.6], [0.0], [1.6], [0.3], [-0.1], [0.0], [0.0], [0.0]]}

Sum of the work: 21.0 kcal/mol. Energy above the relaxed shape: 21.1 kcal/mol